Reaction enthalpies from bond strengths, calculated (isolated molecules, 298.15 K, bond dissociation enthalpies in kJ/mol, machine-learned potential, ±2 kJ/mol):

O=P(O)(O)CC=CCC(F)(F)F + [H][H] (hydrogen) -> C=CCP(=O)(O)O + CC(F)(F)F: ΔH -37.3 kJ/mol
  broken: C-C in O=P(O)(O)CC=CCC(F)(F)F 440.1, H-H in [H][H] (hydrogen) 435.4
  formed: C-H in C=CCP(=O)(O)O 468.8, C-H in CC(F)(F)F 444.0

CN(C)c1coc(S(C)(=O)=O)n1 + C (methane) -> Cc1coc(S(C)(=O)=O)n1 + CNC (dimethylamine): ΔH 11.2 kJ/mol
  broken: C-N in CN(C)c1coc(S(C)(=O)=O)n1 438.0, C-H in C (methane) 438.0
  formed: C-C in Cc1coc(S(C)(=O)=O)n1 472.2, N-H in CNC (dimethylamine) 392.6

C1CS1 + Cl (hydrogen chloride) -> ClC1CS1 + [H][H] (hydrogen): ΔH 71.8 kJ/mol
  broken: C-H in C1CS1 424.6, Cl-H in Cl (hydrogen chloride) 431.1
  formed: C-Cl in ClC1CS1 348.5, H-H in [H][H] (hydrogen) 435.4